**Conformers of C#Cc1cccc(NC(=O)COC(C)=O)c1 (calculated, gas phase, atoms numbered as in the SMILES, hydrogens last, ±0.004 eV)**

| conformer | shape | ΔE (eV) |
| --- | --- | --- |
| 1 | C6-C7-N8-C9 0°; C7-N8-C9-O10 -3°; N8-C9-C11-O12 -69°; C9-C11-O12-C13 88°; C11-O12-C13-C14 175°; hydrogen bond N8-H···O15 1.99 Å | 0.000 |
| 2 | C6-C7-N8-C9 0°; C7-N8-C9-O10 0°; N8-C9-C11-O12 0°; C9-C11-O12-C13 -179°; C11-O12-C13-C14 180° | 0.007 |
| 3 | C6-C7-N8-C9 180°; C7-N8-C9-O10 3°; N8-C9-C11-O12 69°; C9-C11-O12-C13 -89°; C11-O12-C13-C14 -175°; hydrogen bond N8-H···O15 1.99 Å | 0.010 |
| 4 | C6-C7-N8-C9 178°; C7-N8-C9-O10 1°; N8-C9-C11-O12 1°; C9-C11-O12-C13 -180°; C11-O12-C13-C14 -180° | 0.023 |
| 5 | C6-C7-N8-C9 3°; C7-N8-C9-O10 1°; N8-C9-C11-O12 8°; C9-C11-O12-C13 93°; C11-O12-C13-C14 180° | 0.038 |